Computed electron affinities of radicals (isolated molecules, 298.15 K, ±1.9 kJ/mol)

| radical | anion | electron affinity (kJ/mol) |
| --- | --- | --- |
| [CH2]C(=O)NCCN=O | [CH2-]C(=O)NCCN=O | 174.8 |
| C=CCNS(=O)(=O)[CH]C | C=CCNS(=O)(=O)[CH-]C | 187.3 |
| CSCC([NH])=S | CSCC([NH-])=S | 268.9 |
| CC(=O)[N]CCN=O | CC(=O)[N-]CCN=O | 283.7 |
| C=CC[N]S(=O)(=O)CC | C=CC[N-]S(=O)(=O)CC | 285.0 |